**Calculated bonds broken and formed (gas phase, 298.15 K, bond dissociation enthalpies in kJ/mol, from a machine-learned potential, ±2 kJ/mol)**

O=CCCCOc1ccccc1 + O -> O=CCCO + COc1ccccc1: ΔH 59.1 kJ/mol
  broken: C-C in O=CCCCOc1ccccc1 371.2, O-H in O 496.4
  formed: C-O in O=CCCO 400.4, C-H in COc1ccccc1 408.1

N#CCCCCCF + ClCl -> FCCCl + N#CCCCCl: ΔH -87.8 kJ/mol
  broken: C-C in N#CCCCCCF 378.6, Cl-Cl in ClCl 242.0
  formed: C-Cl in FCCCl 352.2, C-Cl in N#CCCCCl 356.2

O=CCC=CBr + N -> NC=CCC=O + Br: ΔH -14.0 kJ/mol
  broken: C-Br in O=CCC=CBr 340.3, N-H in N 448.6
  formed: C-N in NC=CCC=O 438.2, Br-H in Br 364.7

CCc1cccc(C(=O)NCF)c1 + ClCl -> Cl + CC(Cl)c1cccc(C(=O)NCF)c1: ΔH -119.6 kJ/mol
  broken: H-C in CCc1cccc(C(=O)NCF)c1 363.3, Cl-Cl in ClCl 242.0
  formed: H-Cl in Cl 431.1, C-Cl in CC(Cl)c1cccc(C(=O)NCF)c1 293.8

ClCCCCCBr + Br -> ClCCBr + CCCBr: ΔH 18.5 kJ/mol
  broken: C-C in ClCCCCCBr 373.0, Br-H in Br 364.7
  formed: C-Br in ClCCBr 293.3, C-H in CCCBr 425.9